Vibrations, calculated (isolated molecules, harmonic):

**C/C=C/C(=O)N=[N+]=[N-], C4H5N3O**

Frequencies (harmonic, cm-1): 62, 119, 131, 205, 209, 217, 375, 417, 514, 585, 683, 789, 843, 926, 955, 999, 1077, 1110, 1160, 1222, 1324, 1339, 1418, 1489, 1494, 1707, 1752, 2209, 3039, 3102, 3132, 3166, 3196
Zero-point energy: 245 kJ/mol
Entropy at 298.15 K (vibrations below 60 cm^-1 counted as 60): 373.3 J/(mol K)
Rotational constants (GHz): 9.634, 0.911, 0.837

**C/C=C\C(=O)N=[N+]=[N-], C4H5N3O**

Frequencies (harmonic, cm-1): 35, 94, 127, 128, 249, 329, 341, 477, 549, 585, 662, 790, 812, 917, 934, 1004, 1075, 1109, 1129, 1225, 1280, 1404, 1451, 1486, 1504, 1696, 1748, 2208, 3041, 3094, 3148, 3189, 3204
Zero-point energy: 245 kJ/mol
Entropy at 298.15 K (vibrations below 60 cm^-1 counted as 60): 374.9 J/(mol K)
Rotational constants (GHz): 7.340, 1.072, 0.941

**C/N=N/C[Si](C)(C)C, C5H14N2Si**

Frequencies (harmonic, cm-1): 32, 66, 115, 136, 153, 158, 172, 176, 193, 215, 227, 234, 346, 379, 580, 618, 678, 686, 701, 709, 724, 775, 828, 866, 881, 882, 982, 1048, 1091, 1175, 1201, 1245, 1289, 1290, 1297, 1417, 1449, 1456, 1458, 1460, 1469, 1470, 1477, 1485, 1486, 1604, 3019, 3028, 3030, 3030, 3033, 3092, 3110, 3112, 3113, 3114, 3117, 3119, 3122, 3131
Zero-point energy: 488 kJ/mol
Entropy at 298.15 K (vibrations below 60 cm^-1 counted as 60): 455.0 J/(mol K)
Rotational constants (GHz): 2.818, 0.883, 0.879

**C=C(C)CCC[SiH3], C6H14Si**

Frequencies (harmonic, cm-1): 44, 57, 92, 147, 174, 187, 255, 348, 394, 430, 517, 546, 606, 718, 736, 770, 807, 890, 914, 937, 950, 966, 969, 987, 1013, 1045, 1065, 1082, 1148, 1193, 1262, 1310, 1314, 1368, 1386, 1416, 1451, 1457, 1480, 1491, 1499, 1508, 1705, 2239, 2240, 2248, 3017, 3022, 3026, 3034, 3058, 3072, 3082, 3086, 3124, 3138, 3226
Zero-point energy: 474 kJ/mol
Entropy at 298.15 K (vibrations below 60 cm^-1 counted as 60): 409.1 J/(mol K)
Rotational constants (GHz): 4.028, 0.893, 0.887

**C[Si](C)(C)c1ccnc(Cl)n1, C7H11ClN2Si**

Frequencies (harmonic, cm-1): 25, 82, 90, 148, 158, 165, 174, 178, 188, 193, 242, 244, 368, 382, 430, 454, 587, 630, 682, 686, 707, 713, 767, 770, 800, 815, 858, 871, 871, 884, 998, 1007, 1116, 1179, 1206, 1216, 1288, 1289, 1296, 1358, 1440, 1456, 1462, 1462, 1468, 1471, 1479, 1565, 1600, 3028, 3032, 3032, 3111, 3112, 3115, 3117, 3123, 3124, 3178, 3207
Zero-point energy: 441 kJ/mol
Entropy at 298.15 K (vibrations below 60 cm^-1 counted as 60): 474.4 J/(mol K)
Rotational constants (GHz): 1.437, 0.495, 0.416